Bonds broken and formed (computed, isolated molecules, 298.15 K, bond dissociation enthalpies in kcal/mol, machine-learned potential, ±0.7 kcal/mol)

O=S(=O)(COC(F)(F)F)c1n[nH]c(C(F)CCc2cccnc2)n1 + ClCl (chlorine) → Cl (hydrogen chloride) + O=S(=O)(COC(F)(F)F)c1n[nH]c(C(F)C(Cl)Cc2cccnc2)n1; broken H-C in O=S(=O)(COC(F)(F)F)c1n[nH]c(C(F)CCc2cccnc2)n1 100.2, Cl-Cl in ClCl (chlorine) 57.8; formed H-Cl in Cl (hydrogen chloride) 103.0, C-Cl in O=S(=O)(COC(F)(F)F)c1n[nH]c(C(F)C(Cl)Cc2cccnc2)n1 79.3; ΔH 158.0 - 182.3 = -24.3 kcal/mol

COc1ccc(C=C(C)O)cc1 + ClCl (chlorine) → COc1ccc(C=C(C)O)c(Cl)c1 + Cl (hydrogen chloride); broken C-H in COc1ccc(C=C(C)O)cc1 109.0, Cl-Cl in ClCl (chlorine) 57.8; formed C-Cl in COc1ccc(C=C(C)O)c(Cl)c1 93.3, H-Cl in Cl (hydrogen chloride) 103.0; ΔH 166.8 - 196.3 = -29.5 kcal/mol